Electron affinities of radicals, calculated (isolated molecules, 298.15 K, from a machine-learned potential, ±0.6 kcal/mol)

radical: anion; electron affinity (kcal/mol)
CSC1CN([S])CCO1: CSC1CN([S-])CCO1; 36.8
COC1C[CH]C(=O)C(C(F)(F)F)C1: COC1C[CH-]C(=O)C(C(F)(F)F)C1; 48.7
COC1CCC(=O)[C](C(F)(F)F)C1: COC1CCC(=O)[C-](C(F)(F)F)C1; 59.2